Effects of one substituent (computed, gas phase, 298.15 K, ±2 kJ/mol):

Bond dissociation enthalpy:

{"substituent": "formyl", "molecule": "CN(C)c1cccc(NCC=O)c1", "product": "CN(C)c1cccc(N[CH]C=O)c1 + [H]", "bond_dissociation_enthalpy_kj_per_mol": 307.3}
{"substituent": "acetyl", "molecule": "CC(=O)CNc1cccc(N(C)C)c1", "product": "CC(=O)[CH]Nc1cccc(N(C)C)c1 + [H]", "bond_dissociation_enthalpy_kj_per_mol": 314.4}
{"substituent": "vinyl", "molecule": "C=CCNc1cccc(N(C)C)c1", "product": "C=C[CH]Nc1cccc(N(C)C)c1 + [H]", "bond_dissociation_enthalpy_kj_per_mol": 322.3}
{"substituent": "carboxy", "molecule": "CN(C)c1cccc(NCC(=O)O)c1", "product": "CN(C)c1cccc(N[CH]C(=O)O)c1 + [H]", "bond_dissociation_enthalpy_kj_per_mol": 324.7}
{"substituent": "methoxycarbonyl", "molecule": "COC(=O)CNc1cccc(N(C)C)c1", "product": "COC(=O)[CH]Nc1cccc(N(C)C)c1 + [H]", "bond_dissociation_enthalpy_kj_per_mol": 328.2}
{"substituent": "ethynyl", "molecule": "C#CCNc1cccc(N(C)C)c1", "product": "C#C[CH]Nc1cccc(N(C)C)c1 + [H]", "bond_dissociation_enthalpy_kj_per_mol": 333.0}
{"substituent": "phenyl", "molecule": "CN(C)c1cccc(NCc2ccccc2)c1", "product": "CN(C)c1cccc(N[CH]c2ccccc2)c1 + [H]", "bond_dissociation_enthalpy_kj_per_mol": 335.9}
{"substituent": "cyano", "molecule": "CN(C)c1cccc(NCC#N)c1", "product": "CN(C)c1cccc(N[CH]C#N)c1 + [H]", "bond_dissociation_enthalpy_kj_per_mol": 340.4}
{"substituent": "nitro", "molecule": "CN(C)c1cccc(NC[N+](=O)[O-])c1", "product": "CN(C)c1cccc(N[CH][N+](=O)[O-])c1 + [H]", "bond_dissociation_enthalpy_kj_per_mol": 344.9}
{"substituent": "carbamoyl", "molecule": "CN(C)c1cccc(NCC(N)=O)c1", "product": "CN(C)c1cccc(N[CH]C(N)=O)c1 + [H]", "bond_dissociation_enthalpy_kj_per_mol": 360.2}
{"substituent": "methylthio", "molecule": "CSCNc1cccc(N(C)C)c1", "product": "CS[CH]Nc1cccc(N(C)C)c1 + [H]", "bond_dissociation_enthalpy_kj_per_mol": 366.9}
{"substituent": "methylsulfonyl", "molecule": "CN(C)c1cccc(NCS(C)(=O)=O)c1", "product": "CN(C)c1cccc(N[CH]S(C)(=O)=O)c1 + [H]", "bond_dissociation_enthalpy_kj_per_mol": 368.0}
{"substituent": "mercapto", "molecule": "CN(C)c1cccc(NCS)c1", "product": "CN(C)c1cccc(N[CH]S)c1 + [H]", "bond_dissociation_enthalpy_kj_per_mol": 372.4}
{"substituent": "trifluoromethyl", "molecule": "CN(C)c1cccc(NCC(F)(F)F)c1", "product": "CN(C)c1cccc(N[CH]C(F)(F)F)c1 + [H]", "bond_dissociation_enthalpy_kj_per_mol": 376.1}
{"substituent": "hydroxymethyl", "molecule": "CN(C)c1cccc(NCCO)c1", "product": "CN(C)c1cccc(N[CH]CO)c1 + [H]", "bond_dissociation_enthalpy_kj_per_mol": 376.3}
{"substituent": "aminomethyl", "molecule": "CN(C)c1cccc(NCCN)c1", "product": "CN(C)c1cccc(N[CH]CN)c1 + [H]", "bond_dissociation_enthalpy_kj_per_mol": 376.4}
{"substituent": "cyclopropyl", "molecule": "CN(C)c1cccc(NCC2CC2)c1", "product": "CN(C)c1cccc(N[CH]C2CC2)c1 + [H]", "bond_dissociation_enthalpy_kj_per_mol": 376.7}
{"substituent": "dimethylamino", "molecule": "CN(C)CNc1cccc(N(C)C)c1", "product": "CN(C)[CH]Nc1cccc(N(C)C)c1 + [H]", "bond_dissociation_enthalpy_kj_per_mol": 377.0}
{"substituent": "methyl", "molecule": "CCNc1cccc(N(C)C)c1", "product": "C[CH]Nc1cccc(N(C)C)c1 + [H]", "bond_dissociation_enthalpy_kj_per_mol": 378.6}
{"substituent": "ethyl", "molecule": "CCCNc1cccc(N(C)C)c1", "product": "CC[CH]Nc1cccc(N(C)C)c1 + [H]", "bond_dissociation_enthalpy_kj_per_mol": 379.5}
{"substituent": "tert-butyl", "molecule": "CN(C)c1cccc(NCC(C)(C)C)c1", "product": "CN(C)c1cccc(N[CH]C(C)(C)C)c1 + [H]", "bond_dissociation_enthalpy_kj_per_mol": 380.3}
{"substituent": "amino", "molecule": "CN(C)c1cccc(NCN)c1", "product": "CN(C)c1cccc(N[CH]N)c1 + [H]", "bond_dissociation_enthalpy_kj_per_mol": 380.7}
{"substituent": "H", "molecule": "CNc1cccc(N(C)C)c1", "product": "[CH2]Nc1cccc(N(C)C)c1 + [H]", "bond_dissociation_enthalpy_kj_per_mol": 381.0}
{"substituent": "isopropyl", "molecule": "CC(C)CNc1cccc(N(C)C)c1", "product": "CC(C)[CH]Nc1cccc(N(C)C)c1 + [H]", "bond_dissociation_enthalpy_kj_per_mol": 383.0}
{"substituent": "benzyl", "molecule": "CN(C)c1cccc(NCCc2ccccc2)c1", "product": "CN(C)c1cccc(N[CH]Cc2ccccc2)c1 + [H]", "bond_dissociation_enthalpy_kj_per_mol": 384.5}
{"substituent": "acetamido", "molecule": "CC(=O)NCNc1cccc(N(C)C)c1", "product": "CC(=O)N[CH]Nc1cccc(N(C)C)c1 + [H]", "bond_dissociation_enthalpy_kj_per_mol": 390.4}
{"substituent": "methoxy", "molecule": "COCNc1cccc(N(C)C)c1", "product": "CO[CH]Nc1cccc(N(C)C)c1 + [H]", "bond_dissociation_enthalpy_kj_per_mol": 393.1}
{"substituent": "hydroxy", "molecule": "CN(C)c1cccc(NCO)c1", "product": "CN(C)c1cccc(N[CH]O)c1 + [H]", "bond_dissociation_enthalpy_kj_per_mol": 394.9}
{"substituent": "chloro", "molecule": "CN(C)c1cccc(NCCl)c1", "product": "CN(C)c1cccc(N[CH]Cl)c1 + [H]", "bond_dissociation_enthalpy_kj_per_mol": 396.2}
{"substituent": "bromo", "molecule": "CN(C)c1cccc(NCBr)c1", "product": "CN(C)c1cccc(N[CH]Br)c1 + [H]", "bond_dissociation_enthalpy_kj_per_mol": 402.5}
{"substituent": "acetoxy", "molecule": "CC(=O)OCNc1cccc(N(C)C)c1", "product": "CC(=O)O[CH]Nc1cccc(N(C)C)c1 + [H]", "bond_dissociation_enthalpy_kj_per_mol": 406.6}
{"substituent": "fluoro", "molecule": "CN(C)c1cccc(NCF)c1", "product": "CN(C)c1cccc(N[CH]F)c1 + [H]", "bond_dissociation_enthalpy_kj_per_mol": 412.1}

{"substituent": "carbamoyl", "molecule": "NC(=O)c1cccc(F)c1", "product": "NC(=O)c1[c]ccc(F)c1 + [H]", "bond_dissociation_enthalpy_kj_per_mol": 468.1}
{"substituent": "dimethylamino", "molecule": "CN(C)c1cccc(F)c1", "product": "CN(C)c1[c]ccc(F)c1 + [H]", "bond_dissociation_enthalpy_kj_per_mol": 469.5}
{"substituent": "tert-butyl", "molecule": "CC(C)(C)c1cccc(F)c1", "product": "CC(C)(C)c1[c]ccc(F)c1 + [H]", "bond_dissociation_enthalpy_kj_per_mol": 470.1}
{"substituent": "acetyl", "molecule": "CC(=O)c1cccc(F)c1", "product": "CC(=O)c1[c]ccc(F)c1 + [H]", "bond_dissociation_enthalpy_kj_per_mol": 472.4}
{"substituent": "vinyl", "molecule": "C=Cc1cccc(F)c1", "product": "C=Cc1[c]ccc(F)c1 + [H]", "bond_dissociation_enthalpy_kj_per_mol": 473.3}
{"substituent": "cyclopropyl", "molecule": "Fc1cccc(C2CC2)c1", "product": "Fc1cc[c]c(C2CC2)c1 + [H]", "bond_dissociation_enthalpy_kj_per_mol": 473.4}
{"substituent": "methylthio", "molecule": "CSc1cccc(F)c1", "product": "CSc1[c]ccc(F)c1 + [H]", "bond_dissociation_enthalpy_kj_per_mol": 474.1}
{"substituent": "isopropyl", "molecule": "CC(C)c1cccc(F)c1", "product": "CC(C)c1[c]ccc(F)c1 + [H]", "bond_dissociation_enthalpy_kj_per_mol": 474.8}
{"substituent": "phenyl", "molecule": "Fc1cccc(-c2ccccc2)c1", "product": "Fc1cc[c]c(-c2ccccc2)c1 + [H]", "bond_dissociation_enthalpy_kj_per_mol": 474.9}
{"substituent": "aminomethyl", "molecule": "NCc1cccc(F)c1", "product": "NCc1[c]ccc(F)c1 + [H]", "bond_dissociation_enthalpy_kj_per_mol": 474.9}
{"substituent": "benzyl", "molecule": "Fc1cccc(Cc2ccccc2)c1", "product": "Fc1cc[c]c(Cc2ccccc2)c1 + [H]", "bond_dissociation_enthalpy_kj_per_mol": 474.9}
{"substituent": "ethyl", "molecule": "CCc1cccc(F)c1", "product": "CCc1[c]ccc(F)c1 + [H]", "bond_dissociation_enthalpy_kj_per_mol": 475.0}
{"substituent": "methyl", "molecule": "Cc1cccc(F)c1", "product": "Cc1[c]ccc(F)c1 + [H]", "bond_dissociation_enthalpy_kj_per_mol": 475.0}
{"substituent": "methoxy", "molecule": "COc1cccc(F)c1", "product": "COc1[c]ccc(F)c1 + [H]", "bond_dissociation_enthalpy_kj_per_mol": 475.4}
{"substituent": "H", "molecule": "fluorobenzene, Fc1ccccc1", "product": "Fc1cc[c]cc1 + [H]", "bond_dissociation_enthalpy_kj_per_mol": 475.6}
{"substituent": "mercapto", "molecule": "Fc1cccc(S)c1", "product": "Fc1cc[c]c(S)c1 + [H]", "bond_dissociation_enthalpy_kj_per_mol": 476.2}
{"substituent": "acetamido", "molecule": "CC(=O)Nc1cccc(F)c1", "product": "CC(=O)Nc1[c]ccc(F)c1 + [H]", "bond_dissociation_enthalpy_kj_per_mol": 476.8}
{"substituent": "hydroxy", "molecule": "Oc1cccc(F)c1", "product": "Oc1[c]ccc(F)c1 + [H]", "bond_dissociation_enthalpy_kj_per_mol": 477.5}
{"substituent": "amino", "molecule": "Nc1cccc(F)c1", "product": "Nc1[c]ccc(F)c1 + [H]", "bond_dissociation_enthalpy_kj_per_mol": 477.7}
{"substituent": "acetoxy", "molecule": "CC(=O)Oc1cccc(F)c1", "product": "CC(=O)Oc1[c]ccc(F)c1 + [H]", "bond_dissociation_enthalpy_kj_per_mol": 478.5}
{"substituent": "formyl", "molecule": "O=Cc1cccc(F)c1", "product": "O=Cc1[c]ccc(F)c1 + [H]", "bond_dissociation_enthalpy_kj_per_mol": 478.6}
{"substituent": "hydroxymethyl", "molecule": "OCc1cccc(F)c1", "product": "OCc1[c]ccc(F)c1 + [H]", "bond_dissociation_enthalpy_kj_per_mol": 478.8}
{"substituent": "methoxycarbonyl", "molecule": "COC(=O)c1cccc(F)c1", "product": "COC(=O)c1[c]ccc(F)c1 + [H]", "bond_dissociation_enthalpy_kj_per_mol": 479.9}
{"substituent": "carboxy", "molecule": "O=C(O)c1cccc(F)c1", "product": "O=C(O)c1[c]ccc(F)c1 + [H]", "bond_dissociation_enthalpy_kj_per_mol": 480.4}
{"substituent": "ethynyl", "molecule": "C#Cc1cccc(F)c1", "product": "C#Cc1[c]ccc(F)c1 + [H]", "bond_dissociation_enthalpy_kj_per_mol": 480.9}
{"substituent": "bromo", "molecule": "Fc1cccc(Br)c1", "product": "Fc1cc[c]c(Br)c1 + [H]", "bond_dissociation_enthalpy_kj_per_mol": 481.2}
{"substituent": "trifluoromethyl", "molecule": "Fc1cccc(C(F)(F)F)c1", "product": "Fc1cc[c]c(C(F)(F)F)c1 + [H]", "bond_dissociation_enthalpy_kj_per_mol": 481.6}
{"substituent": "chloro", "molecule": "Fc1cccc(Cl)c1", "product": "Fc1cc[c]c(Cl)c1 + [H]", "bond_dissociation_enthalpy_kj_per_mol": 482.9}
{"substituent": "methylsulfonyl", "molecule": "CS(=O)(=O)c1cccc(F)c1", "product": "CS(=O)(=O)c1[c]ccc(F)c1 + [H]", "bond_dissociation_enthalpy_kj_per_mol": 483.0}
{"substituent": "cyano", "molecule": "N#Cc1cccc(F)c1", "product": "N#Cc1[c]ccc(F)c1 + [H]", "bond_dissociation_enthalpy_kj_per_mol": 483.4}
{"substituent": "fluoro", "molecule": "Fc1cccc(F)c1", "product": "Fc1[c]ccc(F)c1 + [H]", "bond_dissociation_enthalpy_kj_per_mol": 486.0}
{"substituent": "nitro", "molecule": "O=[N+]([O-])c1cccc(F)c1", "product": "O=[N+]([O-])c1[c]ccc(F)c1 + [H]", "bond_dissociation_enthalpy_kj_per_mol": 487.4}

Deprotonation enthalpy:

{"substituent": "carboxy", "molecule": "O=C(O)CNC(=O)NCS", "product": "O=C(O)CNC(=O)[N-]CS", "deprotonation_enthalpy_kj_per_mol": 1402.6}
{"substituent": "methylsulfonyl", "molecule": "CS(=O)(=O)CNC(=O)NCS", "product": "CS(=O)(=O)CNC(=O)[N-]CS", "deprotonation_enthalpy_kj_per_mol": 1410.9}
{"substituent": "carbamoyl", "molecule": "NC(=O)CNC(=O)NCS", "product": "NC(=O)CNC(=O)[N-]CS", "deprotonation_enthalpy_kj_per_mol": 1418.5}
{"substituent": "bromo", "molecule": "O=C(NCS)NCBr", "product": "O=C([N-]CS)NCBr", "deprotonation_enthalpy_kj_per_mol": 1421.5}
{"substituent": "nitro", "molecule": "O=C(NCS)NC[N+](=O)[O-]", "product": "O=C([N-]CS)NC[N+](=O)[O-]", "deprotonation_enthalpy_kj_per_mol": 1423.4}
{"substituent": "cyano", "molecule": "N#CCNC(=O)NCS", "product": "N#CCNC(=O)[N-]CS", "deprotonation_enthalpy_kj_per_mol": 1428.5}
{"substituent": "chloro", "molecule": "O=C(NCS)NCCl", "product": "O=C([N-]CS)NCCl", "deprotonation_enthalpy_kj_per_mol": 1434.6}
{"substituent": "trifluoromethyl", "molecule": "O=C(NCS)NCC(F)(F)F", "product": "O=C([N-]CS)NCC(F)(F)F", "deprotonation_enthalpy_kj_per_mol": 1441.6}
{"substituent": "acetamido", "molecule": "CC(=O)NCNC(=O)NCS", "product": "CC(=O)NCNC(=O)[N-]CS", "deprotonation_enthalpy_kj_per_mol": 1442.6}
{"substituent": "fluoro", "molecule": "O=C(NCF)NCS", "product": "O=C([N-]CS)NCF", "deprotonation_enthalpy_kj_per_mol": 1444.9}
{"substituent": "methylthio", "molecule": "CSCNC(=O)NCS", "product": "CSCNC(=O)[N-]CS", "deprotonation_enthalpy_kj_per_mol": 1446.0}
{"substituent": "mercapto", "molecule": "O=C(NCS)NCS", "product": "O=C([N-]CS)NCS", "deprotonation_enthalpy_kj_per_mol": 1447.1}
{"substituent": "hydroxymethyl", "molecule": "O=C(NCS)NCCO", "product": "O=C([N-]CS)NCCO", "deprotonation_enthalpy_kj_per_mol": 1447.6}
{"substituent": "hydroxy", "molecule": "O=C(NCO)NCS", "product": "O=C([N-]CS)NCO", "deprotonation_enthalpy_kj_per_mol": 1448.7}
{"substituent": "acetoxy", "molecule": "CC(=O)OCNC(=O)NCS", "product": "CC(=O)OCNC(=O)[N-]CS", "deprotonation_enthalpy_kj_per_mol": 1450.0}
{"substituent": "benzyl", "molecule": "O=C(NCS)NCCc1ccccc1", "product": "O=C([N-]CS)NCCc1ccccc1", "deprotonation_enthalpy_kj_per_mol": 1456.8}
{"substituent": "amino", "molecule": "NCNC(=O)NCS", "product": "NCNC(=O)[N-]CS", "deprotonation_enthalpy_kj_per_mol": 1459.1}
{"substituent": "ethynyl", "molecule": "C#CCNC(=O)NCS", "product": "C#CCNC(=O)[N-]CS", "deprotonation_enthalpy_kj_per_mol": 1459.2}
{"substituent": "formyl", "molecule": "O=CCNC(=O)NCS", "product": "O=CCNC(=O)[N-]CS", "deprotonation_enthalpy_kj_per_mol": 1461.1}
{"substituent": "phenyl", "molecule": "O=C(NCS)NCc1ccccc1", "product": "O=C([N-]CS)NCc1ccccc1", "deprotonation_enthalpy_kj_per_mol": 1461.6}
{"substituent": "aminomethyl", "molecule": "NCCNC(=O)NCS", "product": "NCCNC(=O)[N-]CS", "deprotonation_enthalpy_kj_per_mol": 1462.6}
{"substituent": "acetyl", "molecule": "CC(=O)CNC(=O)NCS", "product": "CC(=O)CNC(=O)[N-]CS", "deprotonation_enthalpy_kj_per_mol": 1465.7}
{"substituent": "methoxycarbonyl", "molecule": "COC(=O)CNC(=O)NCS", "product": "COC(=O)CNC(=O)[N-]CS", "deprotonation_enthalpy_kj_per_mol": 1466.0}
{"substituent": "vinyl", "molecule": "C=CCNC(=O)NCS", "product": "C=CCNC(=O)[N-]CS", "deprotonation_enthalpy_kj_per_mol": 1467.6}
{"substituent": "isopropyl", "molecule": "CC(C)CNC(=O)NCS", "product": "CC(C)CNC(=O)[N-]CS", "deprotonation_enthalpy_kj_per_mol": 1469.1}
{"substituent": "cyclopropyl", "molecule": "O=C(NCS)NCC1CC1", "product": "O=C([N-]CS)NCC1CC1", "deprotonation_enthalpy_kj_per_mol": 1470.6}
{"substituent": "tert-butyl", "molecule": "CC(C)(C)CNC(=O)NCS", "product": "CC(C)(C)CNC(=O)[N-]CS", "deprotonation_enthalpy_kj_per_mol": 1470.8}
{"substituent": "ethyl", "molecule": "CCCNC(=O)NCS", "product": "CCCNC(=O)[N-]CS", "deprotonation_enthalpy_kj_per_mol": 1474.0}
{"substituent": "dimethylamino", "molecule": "CN(C)CNC(=O)NCS", "product": "CN(C)CNC(=O)[N-]CS", "deprotonation_enthalpy_kj_per_mol": 1474.8}
{"substituent": "methyl", "molecule": "CCNC(=O)NCS", "product": "CCNC(=O)[N-]CS", "deprotonation_enthalpy_kj_per_mol": 1475.6}
{"substituent": "methoxy", "molecule": "COCNC(=O)NCS", "product": "COCNC(=O)[N-]CS", "deprotonation_enthalpy_kj_per_mol": 1476.5}
{"substituent": "H", "molecule": "CNC(=O)NCS", "product": "CNC(=O)[N-]CS", "deprotonation_enthalpy_kj_per_mol": 1477.5}